Calculated electron affinities of radicals (gas phase, 298.15 K, machine-learned potential, ±2 kJ/mol)

radical: anion | electron affinity (kJ/mol)
C#CC1C[C](N)C(=O)O1: C#CC1C[C-](N)C(=O)O1 | 130
C#CC1CC([NH])C(=O)O1: C#CC1CC([NH-])C(=O)O1 | 165
C#CC1C[C](OC(C)=O)C(=O)O1: C#CC1C[C-](OC(C)=O)C(=O)O1 | 204
C#C[C]1CC(O)OC1=O: C#C[C-]1CC(O)OC1=O | 219
C#CC1CC(OC([CH2])=O)C(=O)O1: C#CC1CC(OC([CH2-])=O)C(=O)O1 | 227
C#C[C]1CC(OC(C)=O)OC1=O: C#C[C-]1CC(OC(C)=O)OC1=O | 229
C#CC1CC(OC([CH2])=O)OC1=O: C#CC1CC(OC([CH2-])=O)OC1=O | 232
[C]#CC1CC(OC(C)=O)OC1=O: [C-]#CC1CC(OC(C)=O)OC1=O | 342
[C]#CC1CC(N)C(=O)O1: [C-]#CC1CC(N)C(=O)O1 | 355
[C]#CC1CC(OC(C)=O)C(=O)O1: [C-]#CC1CC(OC(C)=O)C(=O)O1 | 355
[C]#CC1CC(O)OC1=O: [C-]#CC1CC(O)OC1=O | 365